Conformers of C=C[C@@H](CF)OC/C=C/C1CC1, calculated (isolated molecules, atoms numbered as in the SMILES, hydrogens last, ±0.4 kJ/mol)

conformer  shape                                                                                      relative energy (kJ/mol)
1          C1-C2-C3-C4 -126°; C2-C3-C4-F5 -65°; C2-C3-O6-C7 143°; C3-O6-C7-C8 -73°; O6-C7-C8-C9 120°  0.00
2          C1-C2-C3-C4 -121°; C2-C3-C4-F5 -64°; C2-C3-O6-C7 148°; C3-O6-C7-C8 -78°; O6-C7-C8-C9 -7°   0.86
3          C1-C2-C3-C4 118°; C2-C3-C4-F5 -172°; C2-C3-O6-C7 76°; C3-O6-C7-C8 80°; O6-C7-C8-C9 8°      2.64
4          C1-C2-C3-C4 103°; C2-C3-C4-F5 -177°; C2-C3-O6-C7 148°; C3-O6-C7-C8 -68°; O6-C7-C8-C9 123°  5.29
5          C1-C2-C3-C4 112°; C2-C3-C4-F5 53°; C2-C3-O6-C7 61°; C3-O6-C7-C8 -97°; O6-C7-C8-C9 124°     5.58